Bond dissociation enthalpy by substituent, calculated (isolated molecules, 298.15 K, ±0.6 kcal/mol)

| substituent | molecule | product | bond dissociation enthalpy (kcal/mol) |
| --- | --- | --- | --- |
| 4-aminophenyl | Nc1ccc(NC(=S)NC2CCC2)cc1 | Nc1ccc([N]C(=S)NC2CCC2)cc1 + [H] | 87.6 |
| 4-methoxyphenyl | COc1ccc(NC(=S)NC2CCC2)cc1 | COc1ccc([N]C(=S)NC2CCC2)cc1 + [H] | 89.0 |
| chloro | S=C(NCl)NC1CCC1 | S=C([N]Cl)NC1CCC1 + [H] | 89.1 |
| trimethylsilyl | C[Si](C)(C)NC(=S)NC1CCC1 | C[Si](C)(C)[N]C(=S)NC1CCC1 + [H] | 95.8 |
| oxiranyl | S=C(NC1CCC1)NC1CO1 | S=C([N]C1CO1)NC1CCC1 + [H] | 96.5 |
| H | NC(=S)NC1CCC1 | [NH]C(=S)NC1CCC1 + [H] | 96.8 |
| tert-butyl | CC(C)(C)NC(=S)NC1CCC1 | CC(C)(C)[N]C(=S)NC1CCC1 + [H] | 97.2 |
| chloromethyl | S=C(NCCl)NC1CCC1 | S=C([N]CCl)NC1CCC1 + [H] | 98.9 |